# Calculated electron affinities of radicals (gas phase, 298.15 K, machine-learned potential, ±2 kJ/mol)

| radical | anion | electron affinity (kJ/mol) |
| --- | --- | --- |
| C=CCC(=N[O])c1ccccc1 | C=CCC(=N[O-])c1ccccc1 | 196 |
| C=CCC(=N[O])c1ccco1 | C=CCC(=N[O-])c1ccco1 | 192 |
| C=CCC(=N[O])c1ccncc1 | C=CCC(=N[O-])c1ccncc1 | 227 |